## Computed conformers (isolated molecules, atoms numbered as in the SMILES, hydrogens last, machine-learned potential, ±0.004 eV)

### C=Cc1ccc2c(c1)C[C@@H](Nc1[nH]ccc1Cl)CN2B(O)O

conformer: shape | ΔE (eV)
- 1: C1-C2-C3-C4 -6°; C9-C10-N11-C12 -62°; C10-N11-C12-N13 -79°; C18-N19-B20-O21 16°; N19-B20-O21-H38 -178° | 0.000
- 2: C1-C2-C3-C4 176°; C9-C10-N11-C12 60°; C10-N11-C12-N13 -96°; C18-N19-B20-O21 -164°; N19-B20-O21-H38 5° | 0.022
- 3: C1-C2-C3-C4 -2°; C9-C10-N11-C12 -175°; C10-N11-C12-N13 83°; C18-N19-B20-O21 5°; N19-B20-O21-H38 179° | 0.126
- 4: C1-C2-C3-C4 176°; C9-C10-N11-C12 -155°; C10-N11-C12-N13 -26°; C18-N19-B20-O21 -178°; N19-B20-O21-H38 172°; hydrogen bond N13-H···O22 2.29 Å | 0.132
- 5: C1-C2-C3-C4 -9°; C9-C10-N11-C12 -179°; C10-N11-C12-N13 22°; C18-N19-B20-O21 -179°; N19-B20-O21-H38 170° | 0.159

### C=Cc1ccc2c(c1)CC[C@@H](N(C)C)CCC2

- 1: C1-C2-C3-C4 1°; C10-C11-N12-C13 -165° | 0.000
- 2: C1-C2-C3-C4 175°; C10-C11-N12-C13 -164° | 0.002
- 3: C1-C2-C3-C4 5°; C10-C11-N12-C13 -175° | 0.149
- 4: C1-C2-C3-C4 -170°; C10-C11-N12-C13 -175° | 0.158

### C=Cc1ccc2c(c1C(=O)O)CCC2

- 1: C1-C2-C3-C4 34°; C7-C8-C9-O10 140°; C8-C9-O11-H20 179° | 0.000
- 2: C1-C2-C3-C4 33°; C7-C8-C9-O10 133°; C8-C9-O11-H20 179° | 0.027
- 3: C1-C2-C3-C4 -141°; C7-C8-C9-O10 59°; C8-C9-O11-H20 180° | 0.072
- 4: C1-C2-C3-C4 37°; C7-C8-C9-O10 44°; C8-C9-O11-H20 -2° | 0.124
- 5: C1-C2-C3-C4 -147°; C7-C8-C9-O10 55°; C8-C9-O11-H20 -7° | 0.166

### C=Cc1ccc2c(c1F)[C@@H](/C=N/O)C[C@@H]([N+](=O)[O-])C2

- 1: C1-C2-C3-C4 16°; C7-C10-C11-N12 -137°; C11-N12-O13-H27 -178°; C14-C15-N16-O17 60° | 0.000
- 2: C1-C2-C3-C4 18°; C7-C10-C11-N12 145°; C11-N12-O13-H27 174°; C14-C15-N16-O17 99° | 0.018
- 3: C1-C2-C3-C4 16°; C7-C10-C11-N12 122°; C11-N12-O13-H27 180°; C14-C15-N16-O17 -108° | 0.020
- 4: C1-C2-C3-C4 180°; C7-C10-C11-N12 -137°; C11-N12-O13-H27 -178°; C14-C15-N16-O17 -123° | 0.020
- 5: C1-C2-C3-C4 179°; C7-C10-C11-N12 146°; C11-N12-O13-H27 174°; C14-C15-N16-O17 99° | 0.035

### C=Cc1ccc2c(c1F)[C@@H](/C=N\O)C[C@@H]([N+](=O)[O-])C2

- 1: C1-C2-C3-C4 14°; C7-C10-C11-N12 -156°; C11-N12-O13-H27 178°; C14-C15-N16-O17 60° | 0.000
- 2: C1-C2-C3-C4 -16°; C7-C10-C11-N12 -156°; C11-N12-O13-H27 178°; C14-C15-N16-O17 -119° | 0.000
- 3: C1-C2-C3-C4 179°; C7-C10-C11-N12 -159°; C11-N12-O13-H27 178°; C14-C15-N16-O17 108° | 0.024
- 4: C1-C2-C3-C4 -16°; C7-C10-C11-N12 59°; C11-N12-O13-H27 -179°; C14-C15-N16-O17 66° | 0.052

### C=Cc1ccc2c(c1F)[C@@H](/C=N\O)C[C@H]([N+](=O)[O-])C2

- 1: C1-C2-C3-C4 13°; C7-C10-C11-N12 -161°; C11-N12-O13-H27 178°; C14-C15-N16-O17 124° | 0.000
- 2: C1-C2-C3-C4 -179°; C7-C10-C11-N12 -161°; C11-N12-O13-H27 177°; C14-C15-N16-O17 125° | 0.017
- 3: C1-C2-C3-C4 15°; C7-C10-C11-N12 -157°; C11-N12-O13-H27 177°; C14-C15-N16-O17 62° | 0.059
- 4: C1-C2-C3-C4 17°; C7-C10-C11-N12 62°; C11-N12-O13-H27 -177°; C14-C15-N16-O17 -178° | 0.061